**Calculated electron affinities of radicals (gas phase, 298.15 K, ±0.5 kcal/mol)**

| radical | anion | electron affinity (kcal/mol) |
| --- | --- | --- |
| N[C](CS)C(=O)O | N[C-](CS)C(=O)O | 32.6 |
| [NH]C(COc1ccccc1)C(F)F | [NH-]C(COc1ccccc1)C(F)F | 36.8 |
| [NH]C(Cc1ccc([N+](=O)[O-])cc1)c1cccs1 | [NH-]C(Cc1ccc([N+](=O)[O-])cc1)c1cccs1 | 42.6 |
| [NH]C(Cc1ccccc1)C[N+](=O)[O-] | [NH-]C(Cc1ccccc1)C[N+](=O)[O-] | 43.1 |
| NC(C[S])C(=O)O | NC(C[S-])C(=O)O | 63.4 |
| NC(CS)C([O])=O | NC(CS)C(=O)[O-] | 88.0 |